**Proton affinities (calculated, gas phase, 298.15 K, machine-learned potential, ±0.6 kcal/mol)**

O=S(=O)(Nc1c[nH]nn1)c1ccnnn1:

ion formed                        atom  proton affinity (kcal/mol)
O=S(=O)(Nc1c[nH]nn1)c1ccnn[nH+]1  N     215.0
O=S(=O)(Nc1c[nH]n[nH+]1)c1ccnnn1  N     214.5
O=S(=O)(Nc1c[nH]nn1)c1ccn[nH+]n1  N     210.2
O=S(=O)(Nc1c[nH]nn1)c1cc[nH+]nn1  N     207.5
O=S(=O)(Nc1c[nH][nH+]n1)c1ccnnn1  N     202.9

CC(=O)NC1CCC(N(C)C)CC1:

ion formed                  atom  proton affinity (kcal/mol)
CC(=[OH+])NC1CCC(N(C)C)CC1  O     219.0

NC(O)(CS)c1ccncc1:

ion formed              atom  proton affinity (kcal/mol)
NC(O)(CS)c1cc[nH+]cc1   N     227.6
[NH3+]C(O)(CS)c1ccncc1  N     213.2
NC(O)(C[SH2+])c1ccncc1  S     193.6

Oc1ccnc(Cc2ccccc2)c1:

ion formed                 atom  proton affinity (kcal/mol)
Oc1cc[nH+]c(Cc2ccccc2)c1   N     234.8
[OH2+]c1ccnc(Cc2ccccc2)c1  O     173.4